A relaxed molecule, calculated positions (Å). Atoms in the order of the SMILES, hydrogens last

atom x y z
C1 1.150 0.293 2.296
N2 0.087 0.991 1.602
C3 -0.278 0.613 0.435
C4 -1.406 1.403 -0.201
C5 -1.913 2.528 0.674
Cl6 -3.252 3.383 -0.154
Si7 0.414 -0.847 -0.602
C8 -0.604 -0.966 -2.165
C9 2.190 -0.517 -1.085
C10 0.241 -2.458 0.331
H11 1.877 1.025 2.644
H12 1.671 -0.460 1.702
H13 0.729 -0.188 3.179
H14 -2.231 0.729 -0.442
H15 -1.070 1.808 -1.159
H16 -1.141 3.262 0.879
H17 -2.302 2.161 1.617
H18 -1.652 -1.186 -1.958
H19 -0.564 -0.047 -2.751
H20 -0.215 -1.773 -2.789
H21 2.262 0.412 -1.653
H22 2.560 -1.324 -1.720
H23 2.854 -0.434 -0.226
H24 0.437 -3.296 -0.342
H25 0.928 -2.537 1.171
H26 -0.773 -2.573 0.716

Bonds of each atom but hydrogen, with their lengths:
C1: N2 1.449, H11 1.089, H12 1.091, H13 1.090
N2: C1 1.449, C3 1.280
C3: N2 1.280, C4 1.517, Si7 1.920
C4: C3 1.517, C5 1.513, H14 1.092, H15 1.093
C5: C4 1.513, Cl6 1.792, H16 1.085, H17 1.084
Cl6: C5 1.792
Si7: C3 1.920, C8 1.869, C9 1.870, C10 1.870
C8: Si7 1.869, H18 1.091, H19 1.091, H20 1.092
C9: Si7 1.870, H21 1.091, H22 1.092, H23 1.089
C10: Si7 1.870, H24 1.093, H25 1.088, H26 1.091

Double bond: N2=C3

SMILES: C/N=C(/CCCl)[Si](C)(C)C